## Conformers of COCCO[SiH2]C(=O)O, computed (isolated molecules, atoms numbered as in the SMILES, hydrogens last, ±0.004 eV)

conformer: shape, ΔE (eV)
1: C1-O2-C3-C4 -165°; O2-C3-C4-O5 62°; C3-C4-O5-Si6 -44°; C4-O5-Si6-C7 -49°; O5-Si6-C7-O8 155°, 0.000
2: C1-O2-C3-C4 -176°; O2-C3-C4-O5 68°; C3-C4-O5-Si6 -121°; C4-O5-Si6-C7 80°; O5-Si6-C7-O8 170°; hydrogen bond O9-H···O2 1.77 Å, 0.011
3: C1-O2-C3-C4 88°; O2-C3-C4-O5 63°; C3-C4-O5-Si6 -53°; C4-O5-Si6-C7 -47°; O5-Si6-C7-O8 -12°, 0.038
4: C1-O2-C3-C4 -79°; O2-C3-C4-O5 -62°; C3-C4-O5-Si6 101°; C4-O5-Si6-C7 -96°; O5-Si6-C7-O8 -159°; hydrogen bond O9-H···O2 1.78 Å, 0.062